**Calculated electron affinities of radicals (isolated molecules, 298.15 K, machine-learned potential, ±0.4 kcal/mol)**

radical: anion; electron affinity (kcal/mol)
- COC=N[NH]: COC=N[NH-]; 21.9
- COCC=N[NH]: COCC=N[NH-]; 37.4
- CP(C)C=N[NH]: CP(C)C=N[NH-]; 39.5
- [CH2]S(=O)C=NN: [CH2-]S(=O)C=NN; 49.8
- CS(=O)C=N[NH]: CS(=O)C=N[NH-]; 52.9